Relaxed molecules: calculated positions (Å); atoms in the order of the SMILES, hydrogens last

**O=C[C@H](COC(F)(F)F)C(F)(F)F**

Bonds of each atom but hydrogen, with their lengths:
O1: C2 1.20
C2: O1 1.20, C3 1.53, H14 1.10
C3: C2 1.53, C4 1.52, C10 1.51, H15 1.10
C4: C3 1.52, O5 1.43, H16 1.09, H17 1.09
O5: C4 1.43, C6 1.34
C6: O5 1.34, F7 1.34, F8 1.32, F9 1.33
F7: C6 1.34
F8: C6 1.32
F9: C6 1.33
C10: C3 1.51, F11 1.33, F12 1.34, F13 1.34
F11: C10 1.33
F12: C10 1.34
F13: C10 1.34

Angles: O1–C2–C3 123°, C2–C3–C4 112°, C2–C3–C10 110°, C4–C3–C10 111°, C3–C4–O5 106°, C4–O5–C6 115°, O5–C6–F7 112°, O5–C6–F8 108°, O5–C6–F9 113°, F7–C6–F8 108°, F7–C6–F9 107°, F8–C6–F9 109°, C3–C10–F11 112°, C3–C10–F12 111°, C3–C10–F13 111°, F11–C10–F12 108°, F11–C10–F13 108°, F12–C10–F13 107°

atom x y z
O1 -0.30 2.34 0.20
C2 -0.14 1.76 -0.84
C3 0.23 0.28 -0.91
C4 0.11 -0.40 0.44
O5 -1.29 -0.57 0.66
C6 -1.62 -1.04 1.87
F7 -1.08 -2.24 2.10
F8 -2.93 -1.17 1.91
F9 -1.23 -0.24 2.86
C10 1.62 0.12 -1.49
F11 1.92 -1.16 -1.70
F12 2.55 0.63 -0.67
F13 1.73 0.76 -2.66
H14 -0.24 2.27 -1.81
H15 -0.45 -0.21 -1.62
H16 0.53 0.24 1.22
H17 0.60 -1.37 0.44

**C=CC[C@H](Br)CC**

Bonds of each atom but hydrogen, with their lengths:
C1: C2 1.33, H8 1.09, H9 1.08
C2: C1 1.33, C3 1.49, H10 1.08
C3: C2 1.49, C4 1.53, H11 1.10, H12 1.09
C4: C3 1.53, Br5 1.97, C6 1.52, H13 1.09
Br5: C4 1.97
C6: C4 1.52, C7 1.52, H14 1.09, H15 1.09
C7: C6 1.52, H16 1.08, H17 1.09, H18 1.09

Angles: C1–C2–C3 124°, C2–C3–C4 115°, C3–C4–Br5 109°, C3–C4–C6 113°, Br5–C4–C6 109°, C4–C6–C7 114°

atom x y z
C1 3.02 0.96 0.61
C2 2.07 0.08 0.93
C3 1.07 -0.44 -0.04
C4 -0.37 -0.03 0.25
Br5 -0.92 -0.81 1.97
C6 -1.34 -0.47 -0.83
C7 -2.76 0.04 -0.64
H8 3.73 1.32 1.35
H9 3.13 1.32 -0.40
H10 1.99 -0.27 1.95
H11 1.11 -1.54 -0.08
H12 1.31 -0.07 -1.04
H13 -0.43 1.04 0.43
H14 -0.94 -0.08 -1.77
H15 -1.32 -1.56 -0.90
H16 -3.38 -0.25 -1.48
H17 -3.20 -0.37 0.27
H18 -2.78 1.13 -0.57